**Computed reaction energies (gas phase, 298.15 K, ±0.03 eV)**

reaction,type,reaction enthalpy (eV),ΔG (eV)
C=Cc1csc(C(F)(F)F)n1 + Br -> FC(F)(F)c1nc(CCBr)cs1,addition of hydrogen bromide to the C=C bond,-0.657,-0.183
C=Cc1csc(C(F)(F)F)n1 + O -> OCCc1csc(C(F)(F)F)n1,addition of water to the C=C bond,-0.353,0.142
C=Cc1csc(C(F)(F)F)n1 + C -> C=C + Cc1csc(C(F)(F)F)n1,exchange of groups with methane,0.291,0.234
C=Cc1csc(C(F)(F)F)n1 + BrBr -> FC(F)(F)c1nc(C(Br)CBr)cs1,addition of bromine to the C=C bond,-1.108,-0.606